**Vibrations, computed (gas phase, harmonic)**

O=C(Nc1ccccc1)N[C@H]1CCC[C@@H]2S[C@H]12, C13H16N2OS:

Vibrational wavenumbers, cm⁻¹: 21, 25, 41, 52, 92, 112, 186, 215, 242, 249, 296, 330, 345, 372, 395, 414, 419, 464, 498, 514, 523, 584, 617, 632, 666, 698, 703, 722, 763, 766, 807, 845, 875, 892, 918, 920, 930, 967, 983, 1004, 1006, 1012, 1021, 1049, 1054, 1083, 1109, 1112, 1124, 1166, 1172, 1197, 1200, 1210, 1240, 1272, 1291, 1312, 1330, 1341, 1351, 1363, 1372, 1378, 1384, 1401, 1413, 1464, 1479, 1486, 1496, 1502, 1536, 1583, 1649, 1654, 1764, 3011, 3023, 3030, 3051, 3090, 3095, 3102, 3148, 3157, 3160, 3185, 3195, 3210, 3254, 3633, 3634
Zero-point energy: 172.5 kcal/mol
Entropy at 298.15 K (vibrations below 60 cm^-1 counted as 60): 520.3 J/(mol K)
Rotational constants (GHz): 0.896, 0.225, 0.189

CC(=O)NCNc1nsc(C(=O)Oc2cnccc2C(C)C)n1, C14H17N5O3S:

Vibrational wavenumbers, cm⁻¹: 10, 15, 24, 35, 40, 43, 59, 62, 70, 111, 112, 126, 160, 187, 208, 236, 260, 265, 281, 289, 307, 308, 347, 356, 401, 416, 469, 470, 498, 503, 537, 539, 546, 583, 594, 618, 626, 652, 712, 737, 746, 762, 765, 772, 830, 843, 858, 876, 895, 918, 936, 946, 981, 985, 994, 1014, 1061, 1065, 1089, 1092, 1103, 1120, 1134, 1155, 1159, 1207, 1221, 1264, 1268, 1271, 1289, 1321, 1324, 1330, 1366, 1383, 1405, 1405, 1418, 1424, 1446, 1470, 1474, 1481, 1492, 1496, 1499, 1514, 1519, 1529, 1541, 1557, 1585, 1606, 1649, 1745, 1790, 3034, 3036, 3039, 3060, 3109, 3110, 3114, 3122, 3130, 3146, 3149, 3170, 3178, 3181, 3212, 3617, 3650
Zero-point energy: 196.2 kcal/mol
Entropy at 298.15 K (vibrations below 60 cm^-1 counted as 60): 672.6 J/(mol K)
Rotational constants (GHz): 0.457, 0.109, 0.099

C[Si](C)(C)C(=C=O)Cc1ccc(Cl)cc1, C12H15ClOSi:

Vibrational wavenumbers, cm⁻¹: 25, 33, 39, 54, 98, 116, 128, 154, 157, 169, 183, 200, 207, 229, 256, 274, 318, 343, 362, 414, 438, 492, 536, 562, 640, 641, 660, 680, 699, 700, 706, 736, 767, 777, 822, 842, 847, 864, 868, 871, 923, 964, 983, 1035, 1087, 1119, 1121, 1195, 1207, 1230, 1286, 1290, 1298, 1299, 1317, 1347, 1365, 1436, 1455, 1458, 1460, 1467, 1470, 1476, 1490, 1530, 1622, 1646, 2155, 3024, 3026, 3029, 3037, 3081, 3105, 3107, 3111, 3114, 3116, 3116, 3174, 3178, 3210, 3211
Zero-point energy: 147.6 kcal/mol
Entropy at 298.15 K (vibrations below 60 cm^-1 counted as 60): 563.0 J/(mol K)
Rotational constants (GHz): 0.878, 0.245, 0.228

CC(C)CSSCBr, C5H11BrS2:

Vibrational wavenumbers, cm⁻¹: 9, 42, 58, 106, 173, 198, 226, 242, 275, 299, 342, 411, 428, 523, 583, 721, 726, 819, 823, 879, 935, 970, 977, 1102, 1135, 1145, 1204, 1209, 1242, 1282, 1364, 1380, 1406, 1422, 1423, 1462, 1495, 1500, 1510, 1517, 3027, 3028, 3029, 3044, 3097, 3099, 3104, 3114, 3117, 3121, 3184
Zero-point energy: 96.5 kcal/mol
Entropy at 298.15 K (vibrations below 60 cm^-1 counted as 60): 448.3 J/(mol K)
Rotational constants (GHz): 1.320, 0.569, 0.448

O=C(CCc1ccccc1)[C@H](O)C1CCC1, C14H18O2:

Vibrational wavenumbers, cm⁻¹: 30, 46, 59, 72, 84, 112, 135, 180, 186, 258, 290, 312, 351, 371, 410, 414, 456, 497, 531, 563, 584, 628, 667, 692, 711, 757, 765, 778, 798, 856, 861, 908, 919, 940, 946, 957, 974, 983, 988, 1005, 1012, 1019, 1039, 1050, 1056, 1092, 1117, 1144, 1171, 1176, 1186, 1199, 1207, 1235, 1237, 1252, 1258, 1264, 1272, 1280, 1296, 1332, 1336, 1357, 1372, 1374, 1395, 1445, 1467, 1478, 1485, 1490, 1494, 1516, 1533, 1632, 1654, 1759, 3007, 3033, 3056, 3057, 3063, 3070, 3072, 3093, 3114, 3117, 3134, 3141, 3160, 3180, 3188, 3197, 3208, 3712
Zero-point energy: 183.5 kcal/mol
Entropy at 298.15 K (vibrations below 60 cm^-1 counted as 60): 514.3 J/(mol K)
Rotational constants (GHz): 0.720, 0.445, 0.339

CC(C)[SiH2]OCC(N)=O, C5H13NO2Si:

Vibrational wavenumbers, cm⁻¹: 24, 33, 60, 73, 105, 166, 211, 219, 243, 275, 289, 302, 370, 476, 533, 538, 606, 676, 690, 739, 856, 885, 902, 912, 931, 988, 992, 1031, 1034, 1099, 1105, 1136, 1196, 1275, 1284, 1327, 1376, 1405, 1412, 1424, 1493, 1495, 1504, 1514, 1516, 1606, 1776, 2217, 2225, 3021, 3023, 3024, 3033, 3082, 3091, 3094, 3102, 3109, 3609, 3753
Zero-point energy: 113.6 kcal/mol
Entropy at 298.15 K (vibrations below 60 cm^-1 counted as 60): 461.8 J/(mol K)
Rotational constants (GHz): 3.552, 0.553, 0.497